Calculated vibrations (gas phase, harmonic)

Oc1ccccc1/N=C\[C@H]1CCNC[C@H]2CC[C@@H]2C1, C16H22N2O

Vibrational wavenumbers, cm⁻¹: 28, 44, 60, 80, 107, 138, 153, 186, 215, 236, 264, 268, 297, 319, 344, 364, 394, 431, 457, 479, 505, 541, 544, 570, 580, 592, 626, 664, 678, 751, 753, 761, 774, 793, 816, 832, 846, 858, 872, 887, 917, 932, 944, 948, 952, 972, 984, 1010, 1029, 1041, 1049, 1072, 1078, 1110, 1118, 1147, 1165, 1167, 1174, 1180, 1194, 1214, 1228, 1247, 1253, 1254, 1259, 1266, 1281, 1284, 1302, 1311, 1318, 1320, 1343, 1344, 1373, 1381, 1382, 1394, 1420, 1432, 1438, 1484, 1487, 1493, 1498, 1504, 1505, 1510, 1513, 1525, 1635, 1662, 1693, 2952, 2960, 3004, 3038, 3043, 3048, 3052, 3055, 3056, 3058, 3066, 3084, 3102, 3111, 3120, 3124, 3184, 3193, 3204, 3212, 3547, 3688
Zero-point energy: 225.5 kcal/mol
Entropy at 298.15 K (vibrations below 60 cm^-1 counted as 60): 538.0 J/(mol K)
Rotational constants (GHz): 0.911, 0.216, 0.199

O=S(=O)(N[C@H]1CCC[C@H]2CCO[C@@H]2C1)c1nncs1, C11H17N3O3S2

Vibrational wavenumbers, cm⁻¹: 18, 26, 33, 60, 76, 102, 132, 142, 169, 208, 227, 241, 273, 314, 321, 330, 346, 365, 397, 449, 472, 499, 511, 546, 567, 588, 607, 630, 645, 672, 675, 774, 806, 821, 837, 854, 884, 900, 914, 928, 942, 970, 976, 1003, 1028, 1036, 1061, 1078, 1080, 1108, 1115, 1119, 1143, 1159, 1178, 1198, 1215, 1224, 1232, 1248, 1250, 1266, 1300, 1308, 1316, 1337, 1355, 1360, 1364, 1383, 1393, 1397, 1403, 1407, 1421, 1426, 1430, 1449, 1457, 1488, 1494, 1495, 1499, 1504, 1536, 2992, 3007, 3014, 3016, 3019, 3021, 3030, 3040, 3046, 3065, 3078, 3093, 3103, 3110, 3115, 3245, 3562
Zero-point energy: 183.1 kcal/mol
Entropy at 298.15 K (vibrations below 60 cm^-1 counted as 60): 563.1 J/(mol K)
Rotational constants (GHz): 0.519, 0.200, 0.174

O=S(=O)(N[C@H]1CCC[C@@H]2CCO[C@H]2C1)c1nncs1, C11H17N3O3S2

Vibrational wavenumbers, cm⁻¹: 17, 20, 40, 55, 74, 109, 133, 139, 169, 188, 218, 233, 267, 301, 324, 341, 348, 364, 381, 458, 465, 484, 514, 539, 577, 585, 605, 624, 637, 668, 678, 767, 774, 837, 840, 867, 881, 903, 914, 934, 946, 971, 982, 1001, 1035, 1049, 1069, 1070, 1090, 1095, 1118, 1122, 1142, 1159, 1171, 1198, 1215, 1227, 1236, 1246, 1250, 1275, 1298, 1307, 1314, 1338, 1344, 1355, 1375, 1382, 1390, 1396, 1397, 1410, 1420, 1423, 1430, 1450, 1458, 1491, 1494, 1498, 1506, 1509, 1536, 2978, 3012, 3014, 3019, 3026, 3028, 3036, 3042, 3048, 3068, 3084, 3088, 3101, 3104, 3113, 3244, 3573
Zero-point energy: 183.0 kcal/mol
Entropy at 298.15 K (vibrations below 60 cm^-1 counted as 60): 565.2 J/(mol K)
Rotational constants (GHz): 0.649, 0.170, 0.152